# Bonds broken and formed (calculated, gas phase, 298.15 K, bond dissociation enthalpies in kJ/mol, machine-learned potential, ±2 kJ/mol)

CNc1cccc(C(C)C)c1 + hydrogen bromide, Br → CNc1cccc(Br)c1 + propane, CCC; broken C-C in CNc1cccc(C(C)C)c1 419.8, Br-H in hydrogen bromide, Br 364.7; formed C-Br in CNc1cccc(Br)c1 344.4, C-H in propane, CCC 411.8; ΔH 784.5 - 756.2 = 28.3 kJ/mol